Tautomers (computed, isolated molecules, 298.15 K, from a machine-learned potential, ±0.02 eV)

tautomer A,tautomer B,ΔH (A to B) (eV),ΔG (A to B) (eV)
CC(=O)OOC(=O)Cc1cccs1,C=C(O)OOC(=O)Cc1cccs1,1.004,1.049
CCC(=O)OOC(C)=O,C=C(O)OOC(=O)CC,1.005,1.052
CCCC(=O)OOC(C)=O,C=C(O)OOC(O)=CCC,2.266,2.264
CCCC(=O)OOC(C)=O,C=C(O)OOC(=O)CCC,1.008,1.054
COCC(=O)OOC(C)=O,C=C(O)OOC(=O)COC,1.010,1.056
COCCC(=O)OOC(C)=O,C=C(O)OOC(=O)CCOC,1.032,1.055
COCCC(=O)OOC(C)=O,COCC=C(O)OOC(C)=O,0.960,0.969
C#CCOOC(C)=O,C#CCOOC(=C)O,1.104,1.100
CC(=O)OCOOC(C)=O,C=C(O)OCOOC(C)=O,1.004,1.055
CC(=O)OCOOC(C)=O,C=C(O)OCOOC(=C)O,2.202,2.254
CC(=O)OCOOC(C)=O,C=C(O)OOCOC(C)=O,1.047,1.069
CC(=O)OOCB(O)O,C=C(O)OOCB(O)O,1.272,1.269
CC(=O)OOCC(F)(F)F,C=C(O)OOCC(F)(F)F,1.073,1.085
CC(=O)OOCC(N)=O,C=C(O)OOCC(=N)O,1.582,1.643
CC(=O)OOCC(N)=O,CC(=O)OOCC(=N)O,0.621,0.608
CC(=O)OOCC(N)=O,C=C(O)OOCC(N)=O,1.005,1.046
CC(=O)OOCCC#N,C=C(O)OOCCC#N,1.069,1.104
CC(=O)OOCCC(=O)O,C=C(O)OOCCC(=O)O,0.972,0.998
CC(=O)OOCCC(=O)O,C=C(O)OOCC=C(O)O,2.011,2.028
CC(=O)OOCCC(=O)O,CC(=O)OOCC=C(O)O,0.772,0.783